Conformers of COC(C)(OC)OC, calculated (gas phase, atoms numbered as in the SMILES, hydrogens last, ±0.004 eV):

| conformer | shape | ΔE (eV) |
| --- | --- | --- |
| 1 | C1-O2-C3-C4 -176°; O2-C3-O5-C6 174°; O2-C3-O7-C8 62° | 0.000 |
| 2 | C1-O2-C3-C4 -59°; O2-C3-O5-C6 56°; O2-C3-O7-C8 -179° | 0.018 |
| 3 | C1-O2-C3-C4 60°; O2-C3-O5-C6 15°; O2-C3-O7-C8 -64° | 0.065 |
| 4 | C1-O2-C3-C4 -59°; O2-C3-O5-C6 178°; O2-C3-O7-C8 64° | 0.146 |
| 5 | C1-O2-C3-C4 -47°; O2-C3-O5-C6 27°; O2-C3-O7-C8 -61° | 0.162 |